# Conformers of O=C(Cc1cnccn1)[C@H]1Cc2n[nH]nc2N1 (calculated, gas phase, atoms numbered as in the SMILES, hydrogens last, ±0.004 eV)

conformer: shape | energy above the lowest (eV)
1: O1-C2-C3-C4 114°; C2-C3-C4-C5 -101°; O1-C2-C10-C11 23°; hydrogen bond N17-H···N9 2.28 Å | 0.000
2: O1-C2-C3-C4 92°; C2-C3-C4-C5 -102°; O1-C2-C10-C11 67°; hydrogen bond N17-H···N9 2.09 Å | 0.019
3: O1-C2-C3-C4 62°; C2-C3-C4-C5 -85°; O1-C2-C10-C11 -120° | 0.033